## Bond dissociation enthalpies (computed, gas phase, 298.15 K, some bonds left out, from a machine-learned potential, ±2 kJ/mol)

### CC(C)(C)N1CCOC(C(N)=O)C1

bond: radicals formed, bond dissociation enthalpy (kJ/mol)
- N-H: CC(C)(C)N1CCOC(C([NH])=O)C1 + [H], 486.0
- C-N: CC(C)(C)N1CCOC([C]=O)C1 + [NH2], 426.3
- C-H: [CH2]C(C)(C)N1CCOC(C(N)=O)C1 + [H], 424.1
- C-H: CC(C)(C)N1C[CH]OC(C(N)=O)C1 + [H], 409.2
- C-H: CC(C)(C)N1[CH]C(C(N)=O)OCC1 + [H], 385.7
- C-H: CC(C)(C)N1[CH]COC(C(N)=O)C1 + [H], 384.7
- C-C: CC(C)(C)N1C[CH]OCC1 + N[C]=O, 367.0
- C-C: [CH3] + C[C](C)N1CCOC(C(N)=O)C1, 341.0
- C-N: C[C](C)C + NC(=O)C1C[N]CCO1, 323.0

### O=C(O)C1CCCC1Br

- O-H: [O]C(=O)C1CCCC1Br + [H], 458.7
- C-O: O=[C]C1CCCC1Br + [OH], 455.9
- C-H: O=C(O)C1C[CH]CC1Br + [H], 406.0
- C-H: O=C(O)C1[CH]CCC1Br + [H], 404.9
- C-H: O=C(O)C1CCC[C]1Br + [H], 402.8
- C-H: O=C(O)C1CC[CH]C1Br + [H], 393.2
- C-H: O=C(O)[C]1CCCC1Br + [H], 366.7
- C-C: O=[C]O + BrC1[CH]CCC1, 357.6
- C-Br: O=C(O)C1[CH]CCC1 + [Br], 287.5

### C=NCB(O)O

- B-O: C=NC[B]O + [OH], 630.9
- O-H: C=NCB([O])O + [H], 484.6
- C-H: [CH]=NCB(O)O + [H], 405.8
- C-B: [CH2]N=C + O[B]O, 388.6
- C-H: C=N[CH]B(O)O + [H], 352.2
- C-N: C=[N] + [CH2]B(O)O, 295.0

### C#CCC(=O)C1CO1

- C-H: [C]#CCC(=O)C1CO1 + [H], 559.4
- C-C: [C]#C + [CH2]C(=O)C1CO1, 486.9
- C-H: C#CCC(=O)C1[CH]O1 + [H], 435.4
- C-H: C#CCC(=O)[C]1CO1 + [H], 409.5
- C-C: C#CC[C]=O + [CH]1CO1, 372.7
- C-H: C#C[CH]C(=O)C1CO1 + [H], 351.9
- C-C: C#C[CH2] + O=[C]C1CO1, 304.0

### COC1CCN(C(C)=O)CC1

- C-H: COC1[CH]CN(C(C)=O)CC1 + [H], 421.9
- C-H: [CH2]C(=O)N1CCC(OC)CC1 + [H], 414.2
- C-H: [CH2]OC1CCN(C(C)=O)CC1 + [H], 398.4
- C-H: CO[C]1CCN(C(C)=O)CC1 + [H], 396.9
- C-H: COC1C[CH]N(C(C)=O)CC1 + [H], 385.8
- C-N: COC1CC[N]CC1 + C[C]=O, 381.6
- C-O: C[O] + CC(=O)N1CC[CH]CC1, 361.2
- C-C: COC1CCN([C]=O)CC1 + [CH3], 358.2
- C-O: [CH3] + CC(=O)N1CCC([O])CC1, 351.5

### CC(C)CS(=O)(=O)NCC(N)=O

- N-H: CC(C)CS(=O)(=O)NCC([NH])=O + [H], 476.8
- C-H: [CH2]C(C)CS(=O)(=O)NCC(N)=O + [H], 427.5
- N-H: CC(C)CS(=O)(=O)[N]CC(N)=O + [H], 421.2
- C-N: CC(C)CS(=O)(=O)NC[C]=O + [NH2], 421.2
- C-H: CC(C)[CH]S(=O)(=O)NCC(N)=O + [H], 415.2
- C-H: C[C](C)CS(=O)(=O)NCC(N)=O + [H], 396.7
- C-H: CC(C)CS(=O)(=O)N[CH]C(N)=O + [H], 382.7
- C-C: C[CH]C + [CH2]S(=O)(=O)NCC(N)=O, 378.4
- C-C: [CH3] + C[CH]CS(=O)(=O)NCC(N)=O, 365.2
- C-N: CC(C)CS([NH])(=O)=O + [CH2]C(N)=O, 358.9
- C-C: [CH2]NS(=O)(=O)CC(C)C + N[C]=O, 348.4
- C-S: [CH2]C(C)C + NC(=O)CN[S](=O)=O, 313.6
- N-S: CC(C)C[S](=O)=O + [NH]CC(N)=O, 302.2

### O=C(O)[SiH2]OCBr

- O-Si: O=C(O)[SiH2] + [O]CBr, 471.7
- C-O: O=[C][SiH2]OCBr + [OH], 429.0
- C-O: [O][SiH2]C(=O)O + [CH2]Br, 410.9
- C-H: O=C(O)[SiH2]O[CH]Br + [H], 409.3
- Si-H: O=C(O)[SiH]OCBr + [H], 384.6
- O-H: [O]C(=O)[SiH2]OCBr + [H], 384.5
- C-Si: O=[C]O + [SiH2]OCBr, 354.8
- C-Br: [CH2]O[SiH2]C(=O)O + [Br], 290.8

### CN(C)c1ccncc1C1CC1

- C-H: CN(C)c1[c]cncc1C1CC1 + [H], 469.2
- C-H: CN(C)c1ccncc1C1[CH]C1 + [H], 455.5
- C-C: CN(C)c1[c]cncc1 + [CH]1CC1, 454.4
- C-H: CN(C)c1c[c]ncc1C1CC1 + [H], 448.6
- C-H: CN(C)c1ccn[c]c1C1CC1 + [H], 441.6
- C-H: CN(C)c1ccncc1[C]1CC1 + [H], 403.5
- C-N: C[N]C + [c]1ccncc1C1CC1, 388.6
- C-H: [CH2]N(C)c1ccncc1C1CC1 + [H], 384.1
- C-N: [CH3] + C[N]c1ccncc1C1CC1, 295.2